# Conformers of C[S@@](=O)[C@@H](O)/C=C\c1ccc(F)cc1 (computed, gas phase, atoms numbered as in the SMILES, hydrogens last, from a machine-learned potential, ±0.4 kJ/mol)

conformer: shape | ΔE (kJ/mol)
1: C1-S2-C4-O5 -71°; S2-C4-O5-H19 -37°; S2-C4-C6-C7 97°; C6-C7-C8-C9 -38°; hydrogen bond O5-H···O3 2.01 Å | 0.00
2: C1-S2-C4-O5 -175°; S2-C4-O5-H19 57°; S2-C4-C6-C7 142°; C6-C7-C8-C9 40° | 13.05
3: C1-S2-C4-O5 -70°; S2-C4-O5-H19 -36°; S2-C4-C6-C7 -108°; C6-C7-C8-C9 -50°; hydrogen bond O5-H···O3 1.97 Å | 15.15